**Bonds broken and formed (calculated, isolated molecules, 298.15 K, bond dissociation enthalpies in kcal/mol, from a machine-learned potential, ±0.5 kcal/mol)**

C=CC(CO)OP(=O)(O)O + BrBr → C=CBr + O=P(O)(O)OC(Br)CO
Broken: C-C in C=CC(CO)OP(=O)(O)O 99.1, Br-Br in BrBr 46.0
Formed: C-Br in C=CBr 79.8, C-Br in O=P(O)(O)OC(Br)CO 68.7
ΔH = 145.1 - 148.5 = -3.4 kcal/mol

O=C=C(Cl)Cc1ccncc1 + O → O=C=C(O)Cc1ccncc1 + Cl
Broken: C-Cl in O=C=C(Cl)Cc1ccncc1 78.6, O-H in O 118.6
Formed: C-O in O=C=C(O)Cc1ccncc1 88.6, Cl-H in Cl 103.0
ΔH = 197.2 - 191.6 = 5.6 kcal/mol

CC(=O)NC1COCC1P(C)C + ClCl → Cl + CC(=O)NC1COC(Cl)C1P(C)C
Broken: H-C in CC(=O)NC1COCC1P(C)C 92.9, Cl-Cl in ClCl 57.8
Formed: H-Cl in Cl 103.0, C-Cl in CC(=O)NC1COC(Cl)C1P(C)C 81.6
ΔH = 150.7 - 184.6 = -33.9 kcal/mol